Molecules relaxed and distorted, calculated positions (Å). Atoms in the order of the SMILES, hydrogens last

N#Cc1ccc(/C=C/[C@H]2C[C@@H]2CCl)cc1

Relaxed:
atom,x (Å),y (Å),z (Å)
N1,2.613,-3.411,5.358
C2,2.099,-2.944,4.431
C3,1.463,-2.364,3.285
C4,1.210,-0.990,3.246
C5,0.592,-0.431,2.142
C6,0.216,-1.223,1.049
C7,-0.424,-0.673,-0.148
C8,-0.492,0.624,-0.478
C9,-1.139,1.127,-1.696
C10,-1.787,2.493,-1.685
C11,-0.510,2.293,-2.432
C12,-0.532,2.268,-3.923
Cl13,-0.517,3.927,-4.600
C14,0.466,-2.598,1.110
C15,1.085,-3.170,2.211
H16,1.492,-0.372,4.087
H17,0.385,0.629,2.137
H18,-0.859,-1.402,-0.824
H19,-0.041,1.373,0.164
H20,-1.613,0.376,-2.316
H21,-1.754,3.048,-0.760
H22,-2.689,2.620,-2.266
H23,0.386,2.707,-1.990
H24,-1.436,1.790,-4.293
H25,0.337,1.762,-4.334
H26,0.176,-3.224,0.278
H27,1.276,-4.232,2.245

0.291 eV higher:
atom,x (Å),y (Å),z (Å)
N1,2.613,-3.411,5.358
C2,2.099,-2.944,4.431
C3,1.463,-2.364,3.285
C4,1.210,-0.990,3.246
C5,0.576,-0.347,2.142
C6,0.216,-1.223,1.049
C7,-0.424,-0.673,-0.148
C8,-0.492,0.624,-0.478
C9,-1.139,1.127,-1.696
C10,-1.787,2.493,-1.685
C11,-0.510,2.293,-2.432
C12,-0.532,2.268,-3.923
Cl13,-0.517,3.927,-4.600
C14,0.466,-2.598,1.110
C15,1.085,-3.170,2.211
H16,1.492,-0.372,4.087
H17,0.385,0.629,2.137
H18,-0.859,-1.402,-0.824
H19,-0.041,1.373,0.164
H20,-1.613,0.376,-2.316
H21,-1.754,3.048,-0.760
H22,-2.689,2.620,-2.266
H23,0.386,2.707,-1.990
H24,-1.436,1.790,-4.293
H25,0.337,1.762,-4.334
H26,0.176,-3.224,0.278
H27,1.276,-4.232,2.245

CCC[C@H](O)[C@@H](O)C(=O)OC

Relaxed:
atom,x (Å),y (Å),z (Å)
C1,-2.300,3.224,0.279
C2,-1.073,2.417,-0.118
C3,-1.211,0.949,0.254
C4,0.008,0.126,-0.130
O5,0.270,0.168,-1.522
C6,-0.151,-1.333,0.298
O7,-1.230,-1.904,-0.405
C8,1.100,-2.129,-0.008
O9,1.093,-3.109,-0.714
O10,2.178,-1.639,0.594
C11,3.395,-2.346,0.311
H12,-2.196,4.271,-0.002
H13,-3.194,2.834,-0.209
H14,-2.465,3.180,1.356
H15,-0.901,2.498,-1.192
H16,-0.186,2.830,0.369
H17,-2.092,0.518,-0.229
H18,-1.367,0.855,1.333
H19,0.897,0.534,0.353
H20,-0.444,-0.327,-1.941
H21,-0.328,-1.379,1.378
H22,-0.885,-2.713,-0.805
H23,3.316,-3.375,0.647
H24,3.593,-2.328,-0.757
H25,4.168,-1.819,0.856

11.149 eV higher:
atom,x (Å),y (Å),z (Å)
C1,-2.126,3.368,0.367
C2,-0.937,2.429,-0.063
C3,-1.275,0.673,0.175
C4,-0.251,0.139,-0.153
O5,0.245,0.079,-1.463
C6,-0.265,-1.311,0.289
O7,-1.249,-1.897,-0.509
C8,1.115,-2.311,-0.028
O9,1.023,-3.108,-0.840
O10,2.216,-1.680,0.611
C11,3.256,-2.214,0.361
H12,-2.344,4.357,-0.051
H13,-3.139,2.791,-0.075
H14,-2.479,3.277,1.175
H15,-0.992,2.577,-1.306
H16,-0.088,2.857,0.471
H17,-2.175,0.567,-0.304
H18,-1.599,0.872,1.325
H19,0.869,0.649,0.493
H20,-0.523,-0.289,-1.839
H21,-0.223,-1.488,1.420
H22,-0.810,-2.802,-0.704
H23,3.555,-3.568,0.621
H24,3.575,-2.441,-0.729
H25,4.211,-1.866,0.820

N#CCC[C@H](CO)B(O)O

1.444 eV higher:
atom,x (Å),y (Å),z (Å)
N1,1.448,-1.797,2.318
C2,0.637,-1.907,1.596
C3,-0.480,-2.109,0.580
C4,-0.468,-1.033,-0.515
C5,-0.473,0.373,-0.047
C6,-0.890,1.260,-1.315
O7,-0.005,1.190,-2.373
B8,0.771,1.029,0.634
O9,1.922,0.915,-0.232
O10,0.745,1.658,1.818
H11,-1.474,-2.003,1.110
H12,-0.388,-3.103,0.208
H13,-1.268,-1.305,-1.186
H14,0.545,-1.236,-1.086
H15,-1.454,0.459,0.619
H16,-1.889,0.924,-1.631
H17,-0.988,2.334,-0.967
H18,0.896,1.254,-2.008
H19,2.711,1.315,0.293
H20,0.023,1.537,2.273

Relaxed:
atom,x (Å),y (Å),z (Å)
N1,1.485,-1.674,2.308
C2,0.620,-1.877,1.567
C3,-0.471,-2.079,0.613
C4,-0.429,-1.070,-0.537
C5,-0.546,0.386,-0.078
C6,-0.907,1.272,-1.285
O7,0.008,1.142,-2.355
B8,0.768,0.983,0.577
O9,1.904,0.946,-0.182
O10,0.829,1.643,1.766
H11,-1.412,-1.997,1.159
H12,-0.404,-3.098,0.232
H13,-1.258,-1.306,-1.209
H14,0.487,-1.207,-1.108
H15,-1.384,0.469,0.626
H16,-1.875,0.966,-1.685
H17,-0.995,2.318,-0.971
H18,0.895,1.257,-1.998
H19,2.655,1.336,0.274
H20,0.026,1.591,2.282